Computed vibrations (gas phase, harmonic)

**C=C[C@@H]1C(=O)NC(=O)[C@H]1c1ccc(Cl)cc1, C12H10ClNO2**

Vibrational wavenumbers, cm⁻¹: 24, 30, 44, 68, 119, 129, 150, 219, 235, 255, 322, 343, 353, 413, 419, 482, 511, 528, 573, 626, 638, 642, 660, 700, 720, 731, 748, 836, 839, 874, 900, 947, 951, 965, 980, 1001, 1010, 1036, 1084, 1122, 1126, 1150, 1186, 1203, 1215, 1232, 1267, 1304, 1316, 1327, 1329, 1348, 1365, 1378, 1441, 1466, 1535, 1621, 1649, 1697, 1804, 1845, 3035, 3051, 3146, 3154, 3183, 3187, 3214, 3215, 3244, 3621
Zero-point energy: 5.336 eV
Entropy at 298.15 K (vibrations below 60 cm^-1 counted as 60): 501.1 J/(mol K)
Rotational constants (GHz): 0.931, 0.255, 0.218

**N#Cc1scc2c1[C@@H](C(F)(F)F)CCC2, C10H8F3NS**

Vibrational wavenumbers, cm⁻¹: 45, 60, 85, 114, 121, 206, 224, 275, 296, 305, 328, 359, 429, 451, 483, 510, 518, 539, 543, 579, 613, 659, 690, 770, 778, 819, 848, 878, 895, 912, 960, 1002, 1064, 1104, 1116, 1153, 1185, 1189, 1199, 1220, 1248, 1280, 1306, 1332, 1364, 1381, 1384, 1406, 1438, 1482, 1490, 1499, 1511, 1581, 2273, 3028, 3046, 3066, 3067, 3087, 3111, 3122, 3240
Zero-point energy: 4.480 eV
Entropy at 298.15 K (vibrations below 60 cm^-1 counted as 60): 470.8 J/(mol K)
Rotational constants (GHz): 0.732, 0.547, 0.364

**CC(=O)OCOC(=N)CB(O)O, C5H10BNO5**

Vibrational wavenumbers, cm⁻¹: 25, 40, 50, 61, 79, 89, 124, 178, 232, 290, 359, 376, 430, 462, 508, 538, 584, 612, 620, 665, 692, 740, 808, 845, 853, 872, 897, 1008, 1036, 1047, 1061, 1074, 1098, 1111, 1159, 1193, 1230, 1262, 1350, 1356, 1396, 1410, 1449, 1458, 1468, 1480, 1487, 1493, 1726, 1819, 3035, 3068, 3126, 3127, 3143, 3185, 3204, 3540, 3800, 3849
Zero-point energy: 4.666 eV
Entropy at 298.15 K (vibrations below 60 cm^-1 counted as 60): 484.2 J/(mol K)
Rotational constants (GHz): 1.863, 0.435, 0.394

**N#C[P@@H]COC(F)(F)F, C3H3F3NOP**

Vibrational wavenumbers, cm⁻¹: 23, 52, 111, 151, 180, 260, 309, 415, 438, 443, 593, 620, 628, 670, 717, 794, 891, 896, 985, 1098, 1201, 1257, 1276, 1310, 1375, 1488, 2230, 2443, 3054, 3115
Zero-point energy: 1.799 eV
Entropy at 298.15 K (vibrations below 60 cm^-1 counted as 60): 403.7 J/(mol K)
Rotational constants (GHz): 2.553, 0.748, 0.656

**C[Si](C)(C)Cc1cccc2[nH]nnc12, C10H15N3Si**

Vibrational wavenumbers, cm⁻¹: 28, 52, 63, 149, 152, 158, 170, 173, 179, 211, 220, 224, 257, 277, 301, 461, 478, 500, 544, 584, 614, 631, 672, 677, 680, 700, 707, 712, 719, 764, 775, 813, 817, 864, 867, 878, 880, 896, 980, 1002, 1042, 1049, 1085, 1151, 1173, 1192, 1248, 1286, 1289, 1290, 1296, 1299, 1338, 1410, 1414, 1451, 1455, 1459, 1461, 1469, 1470, 1474, 1477, 1550, 1644, 1662, 3024, 3026, 3027, 3035, 3094, 3106, 3107, 3109, 3110, 3111, 3118, 3175, 3193, 3212, 3679
Zero-point energy: 6.391 eV
Entropy at 298.15 K (vibrations below 60 cm^-1 counted as 60): 508.3 J/(mol K)
Rotational constants (GHz): 1.077, 0.434, 0.354

**Br[C@@H]1COCCSC1, C5H9BrOS**

Vibrational wavenumbers, cm⁻¹: 69, 115, 188, 213, 261, 298, 349, 364, 424, 508, 666, 704, 774, 827, 882, 924, 947, 1003, 1050, 1071, 1135, 1154, 1194, 1207, 1226, 1276, 1301, 1313, 1346, 1376, 1401, 1420, 1451, 1486, 1491, 1499, 3015, 3026, 3054, 3066, 3094, 3109, 3114, 3128, 3132
Zero-point energy: 3.760 eV
Entropy at 298.15 K (vibrations below 60 cm^-1 counted as 60): 388.3 J/(mol K)
Rotational constants (GHz): 2.271, 0.640, 0.525